## Computed bonds broken and formed (isolated molecules, 298.15 K, bond dissociation enthalpies in kcal/mol, ±0.6 kcal/mol)

C#CCC(OC)(OC)c1ccc(C#N)cc1 + N (ammonia) → N#Cc1ccc(N)cc1 + C#CCC(OC)OC: ΔH 6.6 kcal/mol
  broken: C-C in C#CCC(OC)(OC)c1ccc(C#N)cc1 102.4, N-H in N (ammonia) 107.2
  formed: C-N in N#Cc1ccc(N)cc1 106.1, C-H in C#CCC(OC)OC 96.9